Conformers (calculated, gas phase, atoms numbered as in the SMILES, hydrogens last, machine-learned potential, ±0.4 kJ/mol)

BrCOCOCc1ccccc1:

conformer: shape, energy above the lowest (kJ/mol)
1: Br1-C2-O3-C4 73°; C2-O3-C4-O5 62°; O3-C4-O5-C6 68°; C4-O5-C6-C7 66°; O5-C6-C7-C8 -119°, 0.00
2: Br1-C2-O3-C4 74°; C2-O3-C4-O5 61°; O3-C4-O5-C6 64°; C4-O5-C6-C7 -94°; O5-C6-C7-C8 110°, 1.16
3: Br1-C2-O3-C4 -77°; C2-O3-C4-O5 170°; O3-C4-O5-C6 -73°; C4-O5-C6-C7 -70°; O5-C6-C7-C8 -59°, 8.05
4: Br1-C2-O3-C4 71°; C2-O3-C4-O5 155°; O3-C4-O5-C6 -62°; C4-O5-C6-C7 -57°; O5-C6-C7-C8 125°, 9.24
5: Br1-C2-O3-C4 71°; C2-O3-C4-O5 63°; O3-C4-O5-C6 -168°; C4-O5-C6-C7 70°; O5-C6-C7-C8 51°, 10.00

C#CCCOCOCC(C)=O:

1: C2-C3-C4-O5 179°; C3-C4-O5-C6 177°; C4-O5-C6-O7 66°; O5-C6-O7-C8 67°; C6-O7-C8-C9 -172°, 0.00
2: C2-C3-C4-O5 56°; C3-C4-O5-C6 84°; C4-O5-C6-O7 -69°; O5-C6-O7-C8 -65°; C6-O7-C8-C9 153°, 3.61
3: C2-C3-C4-O5 -66°; C3-C4-O5-C6 105°; C4-O5-C6-O7 75°; O5-C6-O7-C8 60°; C6-O7-C8-C9 -92°, 4.64
4: C2-C3-C4-O5 179°; C3-C4-O5-C6 91°; C4-O5-C6-O7 75°; O5-C6-O7-C8 61°; C6-O7-C8-C9 -91°, 5.83
5: C2-C3-C4-O5 -66°; C3-C4-O5-C6 109°; C4-O5-C6-O7 71°; O5-C6-O7-C8 67°; C6-O7-C8-C9 77°, 6.38

C#CCCOCOCCC#C:

1: C2-C3-C4-O5 179°; C3-C4-O5-C6 170°; C4-O5-C6-O7 -69°; O5-C6-O7-C8 -78°; C6-O7-C8-C9 72°, 0.00
2: C2-C3-C4-O5 174°; C3-C4-O5-C6 91°; C4-O5-C6-O7 -71°; O5-C6-O7-C8 -68°; C6-O7-C8-C9 -179°, 1.25
3: C2-C3-C4-O5 -68°; C3-C4-O5-C6 106°; C4-O5-C6-O7 70°; O5-C6-O7-C8 66°; C6-O7-C8-C9 178°, 3.92
4: C2-C3-C4-O5 67°; C3-C4-O5-C6 -173°; C4-O5-C6-O7 -68°; O5-C6-O7-C8 -71°; C6-O7-C8-C9 90°, 4.46
5: C2-C3-C4-O5 56°; C3-C4-O5-C6 85°; C4-O5-C6-O7 -70°; O5-C6-O7-C8 -70°; C6-O7-C8-C9 -88°, 6.95

C#CCCOCOCCC=C:

1: C2-C3-C4-O5 179°; C3-C4-O5-C6 179°; C4-O5-C6-O7 -66°; O5-C6-O7-C8 -66°; C6-O7-C8-C9 -177°, 0.00
2: C2-C3-C4-O5 -59°; C3-C4-O5-C6 -90°; C4-O5-C6-O7 70°; O5-C6-O7-C8 66°; C6-O7-C8-C9 175°, 2.41
3: C2-C3-C4-O5 178°; C3-C4-O5-C6 87°; C4-O5-C6-O7 67°; O5-C6-O7-C8 66°; C6-O7-C8-C9 -178°, 3.70
4: C2-C3-C4-O5 180°; C3-C4-O5-C6 -176°; C4-O5-C6-O7 -66°; O5-C6-O7-C8 -67°; C6-O7-C8-C9 -178°, 4.31
5: C2-C3-C4-O5 -178°; C3-C4-O5-C6 -86°; C4-O5-C6-O7 -67°; O5-C6-O7-C8 -66°; C6-O7-C8-C9 -177°, 4.78

C#CCCOCOCCOC:

1: C2-C3-C4-O5 -174°; C3-C4-O5-C6 -92°; C4-O5-C6-O7 68°; O5-C6-O7-C8 72°; C6-O7-C8-C9 98°, 0.00
2: C2-C3-C4-O5 -177°; C3-C4-O5-C6 -82°; C4-O5-C6-O7 -62°; O5-C6-O7-C8 -65°; C6-O7-C8-C9 159°, 1.99
3: C2-C3-C4-O5 180°; C3-C4-O5-C6 -177°; C4-O5-C6-O7 -67°; O5-C6-O7-C8 -87°; C6-O7-C8-C9 58°, 2.79
4: C2-C3-C4-O5 58°; C3-C4-O5-C6 69°; C4-O5-C6-O7 -85°; O5-C6-O7-C8 -68°; C6-O7-C8-C9 -166°, 5.57
5: C2-C3-C4-O5 -180°; C3-C4-O5-C6 -89°; C4-O5-C6-O7 -67°; O5-C6-O7-C8 -57°; C6-O7-C8-C9 -49°, 7.17

C#CCCOCOCc1ccccc1:

1: C2-C3-C4-O5 -66°; C3-C4-O5-C6 172°; C4-O5-C6-O7 -64°; O5-C6-O7-C8 -57°; C6-O7-C8-C9 -58°, 0.00
2: C2-C3-C4-O5 178°; C3-C4-O5-C6 -176°; C4-O5-C6-O7 -66°; O5-C6-O7-C8 -65°; C6-O7-C8-C9 -66°, 1.08
3: C2-C3-C4-O5 64°; C3-C4-O5-C6 168°; C4-O5-C6-O7 -70°; O5-C6-O7-C8 -64°; C6-O7-C8-C9 88°, 2.22
4: C2-C3-C4-O5 -65°; C3-C4-O5-C6 176°; C4-O5-C6-O7 66°; O5-C6-O7-C8 63°; C6-O7-C8-C9 -92°, 2.91
5: C2-C3-C4-O5 179°; C3-C4-O5-C6 -178°; C4-O5-C6-O7 -67°; O5-C6-O7-C8 -67°; C6-O7-C8-C9 178°, 4.68